Proton affinities (computed, isolated molecules, 298.15 K, machine-learned potential, ±0.5 kcal/mol):

**CCCC(=O)NCS**

| ion formed | atom | proton affinity (kcal/mol) |
| --- | --- | --- |
| CCCC(=[OH+])NCS | O | 211.5 |

**CCC1CO1**

| ion formed | atom | proton affinity (kcal/mol) |
| --- | --- | --- |
| CCC1C[OH+]1 | O | 191.8 |

**C1CCNC1**

| ion formed | atom | proton affinity (kcal/mol) |
| --- | --- | --- |
| C1CC[NH2+]C1 | N | 227.0 |

**CS(=O)COB(O)O**

| ion formed | atom | proton affinity (kcal/mol) |
| --- | --- | --- |
| CS(=[OH+])COB(O)O | O | 211.9 |
| CS(=O)C[OH+]B(O)O | O | 182.4 |

**C=CC(OC=N)C1CC1**

| ion formed | atom | proton affinity (kcal/mol) |
| --- | --- | --- |
| C=CC(OC=[NH2+])C1CC1 | N | 225.8 |
| C=CC([OH+]C=N)C1CC1 | O | 191.1 |

**COC(C)=NCC(F)F**

| ion formed | atom | proton affinity (kcal/mol) |
| --- | --- | --- |
| COC(C)=[NH+]CC(F)F | N | 224.9 |

**Cc1nc(N)c[nH]1**

| ion formed | atom | proton affinity (kcal/mol) |
| --- | --- | --- |
| Cc1[nH]cc(N)[nH+]1 | N | 232.6 |
| Cc1nc([NH3+])c[nH]1 | N | 216.6 |

**C=CCCCCC(N)=O**

| ion formed | atom | proton affinity (kcal/mol) |
| --- | --- | --- |
| C=CCCCCC(N)=[OH+] | O | 216.2 |

**CC1CCC(N)CC1**

| ion formed | atom | proton affinity (kcal/mol) |
| --- | --- | --- |
| CC1CCC([NH3+])CC1 | N | 223.5 |

**CC(CO)c1cccs1**

| ion formed | atom | proton affinity (kcal/mol) |
| --- | --- | --- |
| CC(C[OH2+])c1cccs1 | O | 194.7 |